Distorted molecules: computed positions (Å) and forces (meV/Å, ±9); atoms in the order of the SMILES, hydrogens last

CP(C)c1cc(S)no1

Energy above the relaxed shape: 221 meV

atom x y z Fx Fy Fz
C1 1.727 -0.404 -1.682 -1804 2031 1574
P2 0.166 -1.192 -1.067 380 -525 21
C3 0.875 -2.210 0.306 970 186 -757
C4 -0.496 0.133 -0.061 -1972 1539 394
C5 -1.779 0.712 -0.034 2940 -432 730
C6 -1.647 1.729 0.953 -112 -233 -384
S7 -2.920 2.814 1.424 101 307 377
N8 -0.437 1.778 1.459 -591 539 463
O9 0.269 0.788 0.852 576 -833 -651
H10 2.254 0.061 -0.835 -12 -197 -411
H11 2.291 -1.131 -2.138 1404 -1594 -1089
H12 1.437 0.375 -2.395 216 -188 60
H13 1.528 -1.629 0.968 -119 -145 -241
H14 1.435 -3.036 -0.158 -11 295 176
H15 0.100 -2.652 0.876 -864 -342 565
H16 -2.603 0.458 -0.627 -922 -277 -590
H17 -2.189 3.428 2.380 -181 -133 -235

COC[C@H](N)c1ccc(C(F)(F)F)cc1

Energy above the relaxed shape: 310 meV

atom x y z Fx Fy Fz
C1 -4.148 1.077 -0.900 -587 -1902 -643
O2 -2.989 0.451 -1.485 -2027 325 -357
C3 -1.928 0.449 -0.609 476 677 773
C4 -0.788 -0.259 -1.300 -95 -1237 1483
N5 -1.239 -1.655 -1.512 1705 43 -479
C6 0.426 -0.239 -0.358 -687 466 -1563
C7 0.599 -1.192 0.629 -338 -378 88
C8 1.673 -1.147 1.480 1099 1499 38
C9 2.587 -0.080 1.331 159 204 -617
C10 3.810 -0.033 2.210 122 975 558
F11 3.529 -0.445 3.453 -129 262 85
F12 4.339 1.244 2.315 -623 -1447 -211
F13 4.796 -0.828 1.802 160 87 -446
C14 2.442 0.885 0.305 -582 -1269 820
C15 1.337 0.791 -0.547 865 -384 1074
H16 -4.984 1.015 -1.634 765 1 441
H17 -4.473 0.529 0.020 375 461 -574
H18 -3.954 2.098 -0.687 262 1020 353
H19 -2.202 -0.054 0.341 260 99 -303
H20 -1.648 1.498 -0.391 116 -318 166
H21 -0.587 0.282 -2.212 302 142 -365
H22 -2.088 -1.633 -2.037 -573 39 -341
H23 -0.531 -2.129 -2.107 -778 351 612
H24 -0.112 -1.986 0.725 -327 -205 -78
H25 1.820 -1.839 2.285 -53 -340 103
H26 3.176 1.654 0.233 281 439 -201
H27 1.214 1.492 -1.340 -148 394 -419

CC#CC[C@H](OC(C)=O)C(=O)O

Energy above the relaxed shape: 7885 meV

atom x y z Fx Fy Fz
C1 2.333 3.338 0.186 1004 -7020 6404
C2 1.085 2.536 0.419 -6148 -4024 -3627
C3 0.021 1.742 0.064 12354 8803 2864
C4 -1.161 1.150 0.189 6169 -8512 -11327
C5 -0.927 -0.343 0.512 1059 1269 -4766
O6 -0.120 -0.955 -0.535 -1282 5313 -1660
C7 0.392 -2.073 -0.271 4140 -1487 -3628
C8 1.380 -2.559 -1.465 -7529 -1678 653
O9 0.256 -2.615 0.740 -631 -2886 4302
C10 -2.132 -1.008 0.334 -10170 -8337 870
O11 -2.675 -1.895 -0.442 3927 4125 797
O12 -2.935 -0.920 1.474 -135 1567 854
H13 2.611 3.518 1.433 52 -655 -3273
H14 2.365 4.262 -0.077 -786 5629 -2548
H15 3.136 2.693 -0.277 -863 875 592
H16 -1.504 1.360 -1.057 132 -1472 3106
H17 -1.793 1.547 0.627 -10507 6411 7992
H18 -0.418 -0.497 1.373 871 -339 3064
H19 1.605 -3.549 -1.120 756 -327 -225
H20 0.396 -2.722 -2.305 3707 858 1582
H21 2.138 -1.865 -1.512 1496 1337 -1078
H22 -3.859 -1.334 1.445 2382 552 -951

c1ccc(N2CCCO2)cc1

Energy above the relaxed shape: 1599 meV

atom x y z Fx Fy Fz
C1 1.699 0.451 -2.614 -5539 1647 4292
C2 2.283 0.129 -1.403 3924 -1541 -3102
C3 1.721 0.221 -0.220 -1159 -372 4130
C4 0.357 0.638 -0.086 1962 -597 2444
N5 -0.225 0.766 1.267 2252 431 -2535
C6 -0.056 -0.416 2.057 -2256 -176 1031
C7 -1.278 -1.363 1.592 3870 338 -192
C8 -2.158 -0.402 0.904 -564 1802 5583
O9 -1.570 0.961 1.137 -1616 -1107 -4
C10 -0.288 0.976 -1.218 162 700 -2556
C11 0.351 0.939 -2.508 2172 -1462 3108
H12 2.109 0.436 -3.496 2560 -363 -4450
H13 3.321 -0.325 -1.442 -1187 780 49
H14 2.392 -0.121 0.632 -1411 693 -810
H15 -0.289 -0.105 3.066 20 11 396
H16 0.928 -0.827 2.088 496 -286 -556
H17 -0.784 -2.065 0.917 -583 -244 -33
H18 -1.629 -1.845 2.458 -765 -624 774
H19 -2.197 -0.645 -0.040 -626 -583 -5107
H20 -3.107 -0.392 1.445 -155 303 -706
H21 -1.262 1.396 -1.185 -727 89 170
H22 -0.245 1.254 -3.285 -827 562 -1929

Nc1ccc(C/N=C/c2ccncc2)cc1

Energy above the relaxed shape: 2587 meV

atom x y z Fx Fy Fz
N1 4.678 -2.364 -0.420 1271 -915 2675
C2 3.325 -2.105 -0.428 2092 -968 1456
C3 2.541 -2.407 0.649 -2865 229 704
C4 1.134 -2.201 0.557 2494 -578 2054
C5 0.600 -1.691 -0.574 -3955 -300 -532
C6 -0.946 -1.454 -0.769 3238 -4464 6200
N7 -1.193 -0.400 0.154 -965 -163 -109
C8 -1.754 0.528 -0.448 -2158 5836 1633
C9 -2.247 1.915 0.330 3504 -5714 2869
C10 -2.887 2.885 -0.303 -1396 771 -3366
C11 -3.236 4.011 0.337 -157 1473 4658
N12 -2.973 4.161 1.749 -1792 1610 -3257
C13 -2.447 3.171 2.386 2162 -1828 131
C14 -1.982 2.014 1.736 162 -1121 -995
C15 1.398 -1.463 -1.603 1129 1638 -5442
C16 2.775 -1.677 -1.548 -977 1726 -4585
H17 5.113 -2.259 0.510 -563 -350 -732
H18 5.245 -1.858 -1.031 484 880 -1354
H19 2.911 -2.788 1.575 475 -175 309
H20 0.573 -2.376 1.456 -423 -144 30
H21 -1.184 -1.274 -1.724 -1030 472 -3510
H22 -1.414 -2.442 -0.283 517 2046 -1497
H23 -1.990 0.645 -1.505 69 -615 -290
H24 -3.153 2.727 -1.356 132 301 294
H25 -3.822 4.828 -0.054 255 -28 -280
H26 -2.133 3.256 3.430 -655 420 -98
H27 -1.415 1.204 2.308 -980 1192 -1077
H28 0.949 -1.064 -2.644 1016 -938 2509
H29 3.420 -1.482 -2.481 -1085 -293 1599

C=CO[C@H](/C=C/CCO)c1ccc(Cl)cc1

Energy above the relaxed shape: 2455 meV

atom x y z Fx Fy Fz
C1 2.611 -0.535 2.596 6256 -3215 1386
C2 1.870 0.450 2.886 -1938 1530 1437
O3 0.727 0.654 2.310 -3831 1713 -2138
C4 0.298 -0.089 1.146 -54 1399 1721
C5 1.113 0.233 -0.040 -988 2858 438
C6 1.573 -0.679 -0.849 1593 1534 -2067
C7 2.203 -0.286 -2.155 481 -4483 -748
C8 1.263 -0.663 -3.310 -49 731 122
O9 0.175 0.227 -3.252 -1656 -445 1646
C10 -1.184 0.181 0.952 747 137 -1324
C11 -1.840 -0.687 0.117 -3434 -2592 -1127
C12 -3.264 -0.586 -0.212 5922 8839 6559
C13 -3.894 0.651 0.334 1253 -4447 -2282
Cl14 -5.483 0.989 -0.138 -953 212 -33
C15 -3.180 1.503 1.103 -847 1074 -894
C16 -1.847 1.333 1.298 1780 155 2363
H17 2.492 -1.226 1.795 -192 -100 -360
H18 3.586 -0.672 3.226 -1974 177 -1286
H19 1.844 1.101 3.735 1160 209 444
H20 0.415 -1.093 1.433 58 -1716 -1
H21 1.173 1.358 -0.281 51 -1869 305
H22 1.522 -1.694 -0.656 -308 -1905 533
H23 3.095 -0.930 -2.412 -423 654 838
H24 2.488 0.702 -2.217 341 2134 -72
H25 0.943 -1.748 -3.324 465 1050 114
H26 1.756 -0.381 -4.238 95 -501 -184
H27 -0.217 0.105 -2.335 525 398 -1726
H28 -1.398 -1.656 -0.197 82 864 143
H29 -3.726 -1.236 -0.693 -4046 -5555 -4342
H30 -3.707 2.407 1.289 31 774 815
H31 -1.299 1.980 1.974 -146 384 -281